**Proton affinities (calculated, gas phase, 298.15 K, ±0.02 eV)**

**Cc1ccc(NN)cc1C(O)c1cncnc1F**

ion formed: atom | proton affinity (eV)
- Cc1ccc(NN)cc1C(O)c1c[nH+]cnc1F: N | 9.452
- Cc1ccc([NH2+]N)cc1C(O)c1cncnc1F: N | 9.368
- Cc1ccc(N[NH3+])cc1C(O)c1cncnc1F: N | 9.253
- Cc1ccc(NN)cc1C(O)c1cnc[nH+]c1F: N | 9.101
- Cc1ccc(NN)cc1C([OH2+])c1cncnc1F: O | 8.471

**Cc1ccc(NN)nc1**

- Cc1ccc(NN)[nH+]c1: N | 10.224
- Cc1ccc(N[NH3+])nc1: N | 9.522
- Cc1ccc([NH2+]N)nc1: N | 9.237

**Cc1ccc(NO)cc1Nc1cccc(S(C)(=O)=O)n1**

- Cc1ccc(NO)cc1Nc1cccc(S(C)(=O)=O)[nH+]1: N | 9.891
- Cc1ccc([NH2+]O)cc1Nc1cccc(S(C)(=O)=O)n1: N | 9.680
- Cc1ccc(NO)cc1[NH2+]c1cccc(S(C)(=O)=O)n1: N | 9.112
- Cc1ccc(NO)cc1Nc1cccc(S(C)(=O)=[OH+])n1: O | 9.090

**Cc1ccc(NO)nc1**

- Cc1ccc(NO)[nH+]c1: N | 9.936
- Cc1ccc([NH2+]O)nc1: N | 9.132